Calculated geometry and vibrations (isolated molecules, Å, at the energy minimum):

**CS(=O)(=O)c1ccc2nsnc2c1, C7H6N2O2S2**

19
C7H6N2O2S2
H 3.584 0.013 1.558
H -1.936 -2.466 -0.527
C -0.153 -1.285 -0.403
S 2.151 0.208 -0.247
C -2.342 -0.334 -0.455
O 2.475 1.568 -0.557
H 0.530 -2.122 -0.437
H 2.160 -1.047 1.750
C -1.781 0.980 -0.393
C -0.377 1.162 -0.329
C 0.393 0.032 -0.330
H 2.016 0.718 2.049
H 0.065 2.147 -0.297
N -3.685 -0.334 -0.512
C 2.502 -0.057 1.464
C -1.503 -1.479 -0.462
S -4.126 1.212 -0.485
O 2.732 -0.874 -0.985
N -2.706 1.957 -0.403

Vibrational wavenumbers, cm⁻¹: 36, 76, 144, 182, 213, 224, 257, 304, 346, 365, 429, 461, 496, 518, 547, 562, 624, 673, 689, 774, 785, 833, 837, 880, 890, 920, 962, 974, 981, 990, 1077, 1154, 1185, 1248, 1272, 1331, 1353, 1383, 1397, 1459, 1461, 1462, 1502, 1562, 1647, 3060, 3165, 3177, 3204, 3221, 3222
Zero-point energy: 80.8 kcal/mol
Entropy at 298.15 K (vibrations below 60 cm^-1 counted as 60): 433.7 J/(mol K)
Rotational constants (GHz): 1.874, 0.345, 0.312

**CS(=O)(=O)c1cccc(C(=O)O)c1C(=O)O, C9H8O6S**

24
C9H8O6S
S 1.295 1.626 -1.335
C 0.145 -0.256 0.368
C 1.197 0.705 -2.834
C -0.009 0.946 -0.328
H 2.962 -1.493 1.163
O 2.169 -0.968 1.331
C -0.817 -2.022 1.846
C -2.222 1.239 0.567
C -1.179 1.691 -0.230
H -3.131 1.816 0.649
C -0.919 -0.707 1.157
C -2.091 0.043 1.256
H 0.219 0.867 -3.278
O 2.541 1.332 -0.694
O 0.026 -2.850 1.621
H 1.377 -0.344 -2.612
O 0.929 2.981 -1.623
H 1.978 1.111 -3.474
O 1.709 -1.664 -0.755
C 1.415 -1.053 0.238
H -1.246 2.624 -0.769
O -1.798 -2.209 2.749
H -1.656 -3.090 3.117
H -2.896 -0.326 1.871

Vibrational wavenumbers, cm⁻¹: 41, 64, 85, 127, 139, 156, 172, 172, 212, 232, 254, 268, 315, 349, 368, 380, 439, 468, 510, 539, 549, 574, 586, 610, 640, 682, 735, 760, 780, 788, 795, 845, 860, 970, 984, 992, 1017, 1080, 1126, 1148, 1172, 1188, 1217, 1230, 1241, 1317, 1355, 1379, 1388, 1398, 1456, 1472, 1482, 1498, 1620, 1636, 1806, 1810, 3057, 3164, 3181, 3204, 3219, 3229, 3764, 3777
Zero-point energy: 105.9 kcal/mol
Entropy at 298.15 K (vibrations below 60 cm^-1 counted as 60): 503.5 J/(mol K)
Rotational constants (GHz): 0.853, 0.398, 0.303

**CS(=O)(=O)c1cccc(/C=C/c2cncc(CCO)c2)c1, C16H17NO3S**

38
C16H17NO3S
O -3.681 3.511 0.830
O -3.847 5.147 -1.042
C 1.353 -3.707 0.944
H -2.127 4.613 -2.851
C -0.876 2.884 -3.211
C -1.907 5.392 0.659
C 1.271 -3.736 3.446
O 2.675 -3.807 3.605
C 2.512 -4.174 0.318
H -0.653 -0.215 0.158
N 3.082 -3.583 -0.734
H -2.503 6.048 1.290
H -0.632 3.163 -4.226
H 0.848 -4.253 4.305
H 3.083 -3.318 2.886
H -0.139 -2.173 0.885
C 2.501 -2.480 -1.200
C 0.821 -0.682 -1.262
H 0.928 -2.696 3.475
H 0.250 1.075 -3.301
C -0.375 1.704 -2.682
C 1.346 -1.906 -0.660
S -3.059 4.334 -0.165
H -1.824 1.832 0.382
H 2.994 -5.073 0.684
C 0.770 -2.554 0.435
C -1.532 2.120 -0.619
C -0.689 1.303 -1.376
H -0.294 -4.377 2.130
H 1.325 -0.369 -2.170
C -0.178 0.070 -0.774
H 1.111 -5.443 2.165
H -1.237 4.786 1.262
H -1.362 5.967 -0.084
H 2.977 -2.016 -2.056
C -1.706 3.702 -2.450
C 0.797 -4.399 2.156
C -2.021 3.305 -1.156

Vibrational wavenumbers, cm⁻¹: 9, 21, 26, 47, 56, 76, 90, 112, 123, 161, 180, 210, 220, 240, 257, 263, 295, 316, 322, 331, 360, 421, 430, 436, 460, 494, 496, 530, 539, 559, 589, 624, 657, 698, 706, 728, 759, 786, 810, 853, 870, 903, 909, 931, 937, 941, 942, 972, 975, 978, 988, 1000, 1004, 1013, 1043, 1061, 1094, 1106, 1124, 1173, 1186, 1189, 1192, 1196, 1226, 1238, 1261, 1291, 1309, 1330, 1343, 1344, 1351, 1362, 1371, 1380, 1388, 1421, 1447, 1459, 1462, 1466, 1484, 1493, 1514, 1517, 1610, 1620, 1640, 1644, 1689, 3011, 3046, 3059, 3101, 3111, 3151, 3155, 3159, 3166, 3166, 3170, 3175, 3188, 3189, 3203, 3214, 3821
Zero-point energy: 189.8 kcal/mol
Entropy at 298.15 K (vibrations below 60 cm^-1 counted as 60): 615.7 J/(mol K)
Rotational constants (GHz): 0.570, 0.096, 0.086

**CS(=O)(=O)c1cccc(/C=C/c2conn2)c1, C11H10N2O3S**

27
C11H10N2O3S
C 0.485 -3.746 0.521
C -0.664 2.426 -1.500
C 0.296 -4.602 1.558
H -0.342 -1.883 1.218
O -1.342 2.187 2.288
O 0.782 -5.799 1.239
H 0.315 -0.395 -3.094
H 0.267 4.528 2.278
C -0.310 0.610 0.073
H -0.319 0.274 1.100
C 0.029 -0.252 -0.976
C -0.648 1.925 -0.200
S -1.052 2.999 1.143
H -0.965 3.449 -1.680
C 0.042 0.260 -2.277
N 1.304 -5.665 -0.088
H -0.310 1.944 -3.558
N 1.119 -4.488 -0.463
H 0.818 -2.180 -1.598
C 0.137 -2.350 0.366
H 0.752 4.398 0.563
H -0.149 -4.492 2.530
C 0.468 3.846 1.454
H 1.228 3.122 1.732
C -0.308 1.580 -2.540
C 0.366 -1.660 -0.761
O -1.999 3.965 0.671

Vibrational wavenumbers, cm⁻¹: 26, 29, 52, 63, 110, 114, 130, 194, 222, 247, 265, 307, 314, 319, 356, 412, 433, 492, 495, 539, 587, 591, 616, 626, 695, 699, 713, 774, 790, 810, 834, 871, 924, 928, 943, 969, 975, 979, 992, 1004, 1013, 1035, 1107, 1117, 1147, 1184, 1187, 1230, 1252, 1286, 1320, 1336, 1344, 1352, 1362, 1380, 1458, 1459, 1462, 1465, 1508, 1598, 1624, 1644, 1708, 3059, 3166, 3168, 3176, 3180, 3182, 3200, 3204, 3213, 3289
Zero-point energy: 124.2 kcal/mol
Entropy at 298.15 K (vibrations below 60 cm^-1 counted as 60): 523.4 J/(mol K)
Rotational constants (GHz): 0.989, 0.168, 0.149

**CS(=O)(=O)c1cccc(/C=N\O)c1, C8H9NO3S**

22
C8H9NO3S
H 1.614 0.680 2.730
H -0.472 -2.521 1.028
S 2.031 -1.168 1.328
C -1.667 -0.132 -1.082
C -0.547 0.709 -1.145
C 0.589 0.367 -0.401
C -0.514 -1.619 0.436
C -1.641 -1.283 -0.302
H 2.580 -0.609 3.506
C 0.592 -0.777 0.381
H -2.508 -1.927 -0.278
O 2.046 -2.584 1.546
O -2.532 1.980 -2.728
O 3.150 -0.504 0.728
H 0.534 2.420 -1.926
N -1.269 2.571 -2.679
H -2.549 0.110 -1.648
C 1.715 -0.390 2.883
C -0.435 1.935 -1.945
H 1.479 0.980 -0.444
H 0.814 -0.816 3.317
H -3.010 2.578 -3.306

Vibrational wavenumbers, cm⁻¹: 26, 36, 107, 125, 170, 213, 220, 254, 272, 319, 348, 393, 430, 439, 470, 489, 530, 547, 628, 676, 702, 768, 812, 822, 872, 903, 943, 956, 959, 975, 978, 1012, 1014, 1112, 1129, 1184, 1195, 1226, 1320, 1341, 1352, 1364, 1380, 1393, 1454, 1460, 1462, 1515, 1619, 1642, 1692, 3060, 3166, 3170, 3176, 3191, 3197, 3213, 3267, 3838
Zero-point energy: 103.7 kcal/mol
Entropy at 298.15 K (vibrations below 60 cm^-1 counted as 60): 457.3 J/(mol K)
Rotational constants (GHz): 1.744, 0.367, 0.325

**CS(=O)(=O)c1cccc(/C=N/O)c1O[C@]12CCC[C@H]1C2, C14H17NO4S**

37
C14H17NO4S
C 0.098 -2.171 -1.390
C 2.312 0.022 -0.774
S -1.966 0.911 2.330
O 1.267 -3.182 -2.947
N 0.051 -2.586 -2.596
H 2.918 1.607 -2.112
C 1.057 0.602 -0.154
H -0.649 1.916 -0.597
O -1.268 2.097 1.926
H -4.195 -0.233 1.112
C -1.084 -1.559 -0.780
H 0.998 -2.289 -0.796
H -4.478 -1.748 -0.854
H 0.008 -0.126 3.065
H -0.905 0.704 4.368
C 0.386 1.736 -0.852
C 3.169 1.249 -1.114
H 2.130 -0.595 -1.652
O 0.305 -0.255 0.706
C 2.797 2.310 -0.067
O -3.287 1.025 2.875
C -2.071 -0.199 0.952
C -0.932 -0.651 0.274
H -2.463 -2.631 -2.002
H 4.232 1.017 -1.116
C -2.369 -1.929 -1.185
H 1.123 -3.426 -3.864
H 0.658 1.945 -1.878
C 1.359 2.007 0.279
H -1.469 -0.880 3.762
H 0.916 2.382 1.186
H 3.410 2.193 0.830
C -3.343 -0.597 0.555
C -0.970 0.049 3.501
C -3.492 -1.443 -0.536
H 2.945 3.324 -0.438
H 2.802 -0.596 -0.017

Vibrational wavenumbers, cm⁻¹: 23, 46, 55, 73, 96, 112, 135, 165, 188, 197, 208, 227, 235, 247, 287, 289, 310, 346, 358, 367, 395, 415, 425, 435, 482, 523, 541, 568, 582, 604, 617, 629, 692, 727, 776, 786, 817, 819, 838, 859, 898, 916, 923, 941, 956, 965, 980, 983, 988, 992, 1003, 1008, 1022, 1053, 1072, 1084, 1102, 1131, 1159, 1184, 1185, 1208, 1211, 1239, 1248, 1272, 1283, 1295, 1296, 1313, 1337, 1344, 1349, 1359, 1369, 1398, 1438, 1455, 1471, 1472, 1488, 1499, 1500, 1503, 1522, 1616, 1637, 1679, 3038, 3042, 3061, 3063, 3090, 3104, 3118, 3136, 3157, 3166, 3185, 3198, 3210, 3219, 3224, 3232, 3839
Zero-point energy: 185.7 kcal/mol
Entropy at 298.15 K (vibrations below 60 cm^-1 counted as 60): 577.9 J/(mol K)
Rotational constants (GHz): 0.405, 0.291, 0.189